Conformers (calculated, gas phase, atoms numbered as in the SMILES, hydrogens last, ±0.1 kcal/mol)

C#Cc1cccc2cc(CO)[nH]c12

| conformer | shape | energy above the lowest (kcal/mol) |
| --- | --- | --- |
| 1 | C8-C9-C10-O11 128°; C9-C10-O11-H21 -58° | 0.00 |
| 2 | C8-C9-C10-O11 -179°; C9-C10-O11-H21 -179° | 1.69 |
| 3 | C8-C9-C10-O11 -20°; C9-C10-O11-H21 -52° | 1.98 |

C#Cc1cccc2cc(Cc3ccccc3)[nH]c12

| conformer | shape | energy above the lowest (kcal/mol) |
| --- | --- | --- |
| 1 | C8-C9-C10-C11 134°; C9-C10-C11-C12 -55° | 0.00 |
| 2 | C8-C9-C10-C11 -130°; C9-C10-C11-C12 -136° | 0.03 |
| 3 | C8-C9-C10-C11 -2°; C9-C10-C11-C12 -89° | 0.72 |
| 4 | C8-C9-C10-C11 2°; C9-C10-C11-C12 -94° | 0.72 |

C#Cc1cccc2cc(OC)[nH]c12

| conformer | shape | energy above the lowest (kcal/mol) |
| --- | --- | --- |
| 1 | C8-C9-O10-C11 1° | 0.00 |
| 2 | C8-C9-O10-C11 -180° | 4.05 |

C=Cc1cc2cccc(-c3ccccc3)c2[nH]1

| conformer | shape | energy above the lowest (kcal/mol) |
| --- | --- | --- |
| 1 | C1-C2-C3-C4 -180°; C8-C9-C10-C11 -46° | 0.00 |
| 2 | C1-C2-C3-C4 -1°; C8-C9-C10-C11 -133° | 1.53 |

C=Cc1cc2cccc(C#N)c2[nH]1

| conformer | shape | energy above the lowest (kcal/mol) |
| --- | --- | --- |
| 1 | C1-C2-C3-C4 -180° | 0.00 |
| 2 | C1-C2-C3-C4 0° | 1.40 |

C=Cc1cc2cccc(C(C)C)c2[nH]1

| conformer | shape | energy above the lowest (kcal/mol) |
| --- | --- | --- |
| 1 | C1-C2-C3-C4 -179°; C8-C9-C10-C11 -116° | 0.00 |
| 2 | C1-C2-C3-C4 -180°; C8-C9-C10-C11 62° | 0.10 |
| 3 | C1-C2-C3-C4 1°; C8-C9-C10-C11 -117° | 1.56 |
| 4 | C1-C2-C3-C4 1°; C8-C9-C10-C11 -51° | 1.60 |